**Computed conformers (isolated molecules, atoms numbered as in the SMILES, hydrogens last, ±0.1 kcal/mol)**

CS(=O)(=O)[C@@H]1C[C@@H]1/C=C/O

conformer	shape	relative energy (kcal/mol)
1	C1-S2-C5-C6 140°; C6-C7-C8-C9 152°; C8-C9-O10-H20 1°	0.00
2	C1-S2-C5-C6 -88°; C6-C7-C8-C9 147°; C8-C9-O10-H20 -3°	1.45
3	C1-S2-C5-C6 139°; C6-C7-C8-C9 151°; C8-C9-O10-H20 177°	1.58
4	C1-S2-C5-C6 134°; C6-C7-C8-C9 6°; C8-C9-O10-H20 177°	2.54
5	C1-S2-C5-C6 -95°; C6-C7-C8-C9 39°; C8-C9-O10-H20 4°	2.98

CS(=O)(=O)[C@@H]1C[C@@H]1/C=C\O

conformer	shape	relative energy (kcal/mol)
1	C1-S2-C5-C6 135°; C6-C7-C8-C9 -6°; C8-C9-O10-H20 -38°; hydrogen bond O10-H···O4 1.77 Å	0.00
2	C1-S2-C5-C6 -101°; C6-C7-C8-C9 -147°; C8-C9-O10-H20 40°; hydrogen bond O10-H···O3 1.92 Å	0.44
3	C1-S2-C5-C6 139°; C6-C7-C8-C9 170°; C8-C9-O10-H20 2°	0.59
4	C1-S2-C5-C6 -94°; C6-C7-C8-C9 -5°; C8-C9-O10-H20 -45°; hydrogen bond O10-H···O4 1.77 Å	2.01
5	C1-S2-C5-C6 -96°; C6-C7-C8-C9 59°; C8-C9-O10-H20 -2°	2.29

CS(=O)(=O)[C@@H]1C[C@H]1/C=C/O

conformer	shape	relative energy (kcal/mol)
1	C1-S2-C5-C6 -81°; C6-C7-C8-C9 -29°; C8-C9-O10-H20 1°	0.00
2	C1-S2-C5-C6 -80°; C6-C7-C8-C9 106°; C8-C9-O10-H20 -1°	0.34
3	C1-S2-C5-C6 149°; C6-C7-C8-C9 100°; C8-C9-O10-H20 0°	0.44

CS(=O)(=O)[C@@H]1C[C@@H]1/C=C/c1ccc(F)cc1

conformer	shape	relative energy (kcal/mol)
1	C1-S2-C5-C6 140°; C6-C7-C8-C9 154°; C8-C9-C10-C11 171°	0.00
2	C1-S2-C5-C6 134°; C6-C7-C8-C9 1°; C8-C9-C10-C11 154°	2.60

CS(=O)(=O)/C=C/[C@@H]1C[C@@H]1C(N)=O

conformer	shape	relative energy (kcal/mol)
1	C1-S2-C5-C6 -109°; C5-C6-C7-C8 -144°; C8-C9-C10-N11 164°; C9-C10-N11-H22 13°	0.00
2	C1-S2-C5-C6 106°; C5-C6-C7-C8 -150°; C8-C9-C10-N11 159°; C9-C10-N11-H22 -176°	0.20
3	C1-S2-C5-C6 -112°; C5-C6-C7-C8 -7°; C8-C9-C10-N11 172°; C9-C10-N11-H22 175°	0.40
4	C1-S2-C5-C6 106°; C5-C6-C7-C8 117°; C8-C9-C10-N11 165°; C9-C10-N11-H22 -173°	1.92

CS(=O)(=O)/C=C\[C@@H]1C[C@H]1C(N)=O

conformer	shape	relative energy (kcal/mol)
1	C1-S2-C5-C6 54°; C5-C6-C7-C8 131°; C8-C9-C10-N11 -163°; C9-C10-N11-H22 -18°; hydrogen bond N11-H···O3 2.24 Å	0.00
2	C1-S2-C5-C6 86°; C5-C6-C7-C8 -168°; C8-C9-C10-N11 104°; C9-C10-N11-H22 9°; hydrogen bond N11-H···O3 2.08 Å	0.87
3	C1-S2-C5-C6 163°; C5-C6-C7-C8 136°; C8-C9-C10-N11 -168°; C9-C10-N11-H22 -168°; hydrogen bond N11-H···O3 2.28 Å	0.95
4	C1-S2-C5-C6 -72°; C5-C6-C7-C8 -155°; C8-C9-C10-N11 -148°; C9-C10-N11-H22 11°	1.05
5	C1-S2-C5-C6 83°; C5-C6-C7-C8 170°; C8-C9-C10-N11 -179°; C9-C10-N11-H22 -29°	1.08